Conformers, calculated (gas phase, atoms numbered as in the SMILES, hydrogens last, machine-learned potential, ±0.4 kJ/mol)

OCOC(=S)CCl:

conformer,shape,ΔE (kJ/mol)
1,H8-O1-C2-O3 77°; O1-C2-O3-C4 -73°; C2-O3-C4-S5 5°; O3-C4-C6-Cl7 64°,0.0
2,H8-O1-C2-O3 -77°; O1-C2-O3-C4 72°; C2-O3-C4-S5 -1°; O3-C4-C6-Cl7 71°,2.1
3,H8-O1-C2-O3 -70°; O1-C2-O3-C4 180°; C2-O3-C4-S5 4°; O3-C4-C6-Cl7 66°,12.1
4,H8-O1-C2-O3 72°; O1-C2-O3-C4 176°; C2-O3-C4-S5 2°; O3-C4-C6-Cl7 66°,14.2
5,H8-O1-C2-O3 66°; O1-C2-O3-C4 78°; C2-O3-C4-S5 8°; O3-C4-C6-Cl7 68°,14.6

12
OCOC(=S)CCl conformer 1, 0.0 kJ/mol
O -1.257 1.955 -0.674
C -0.012 1.719 -0.147
O 0.461 0.379 -0.425
C -0.099 -0.615 0.239
S -1.358 -0.514 1.276
C 0.561 -1.922 -0.101
Cl 2.264 -1.917 0.422
H -1.894 1.518 -0.097
H 0.023 1.845 0.935
H 0.703 2.355 -0.654
H 0.553 -2.067 -1.178
H 0.057 -2.735 0.406

12
OCOC(=S)CCl conformer 2, 2.1 kJ/mol
O -0.826 2.162 -0.474
C -0.398 1.126 -1.265
O 0.470 0.210 -0.553
C -0.084 -0.574 0.356
S -1.660 -0.610 0.786
C 0.945 -1.482 0.969
Cl 2.033 -0.539 2.018
H -1.517 1.814 0.101
H -1.217 0.531 -1.668
H 0.237 1.529 -2.044
H 1.555 -1.934 0.193
H 0.462 -2.233 1.580

12
OCOC(=S)CCl conformer 3, 12.1 kJ/mol
O -1.752 -0.266 -1.988
C -1.511 0.024 -0.667
O -0.114 -0.234 -0.412
C 0.337 -0.017 0.813
S -0.547 0.433 2.104
C 1.818 -0.267 0.878
Cl 2.691 0.936 -0.108
H -1.325 0.396 -2.537
H -2.107 -0.645 -0.054
H -1.706 1.062 -0.398
H 2.051 -1.247 0.469
H 2.165 -0.176 1.898

12
OCOC(=S)CCl conformer 4, 14.2 kJ/mol
O -1.369 0.790 2.138
C -0.659 -0.193 1.494
O -0.267 0.322 0.203
C 0.495 -0.448 -0.558
S 1.002 -1.956 -0.207
C 0.835 0.252 -1.844
Cl 1.874 1.664 -1.525
H -2.231 0.880 1.725
H -1.224 -1.109 1.325
H 0.240 -0.402 2.067
H 1.376 -0.419 -2.497
H -0.070 0.620 -2.321

CC(=O)N/C=C/C(=O)OCOC(C)=O:

conformer,shape,ΔE (kJ/mol)
1,C1-C2-N4-C5 178°; C2-N4-C5-C6 -180°; C5-C6-C7-O8 0°; C6-C7-O9-C10 -178°; C7-O9-C10-O11 83°,0.0
2,C1-C2-N4-C5 0°; C2-N4-C5-C6 180°; C5-C6-C7-O8 0°; C6-C7-O9-C10 -177°; C7-O9-C10-O11 83°,0.6
3,C1-C2-N4-C5 -178°; C2-N4-C5-C6 -180°; C5-C6-C7-O8 1°; C6-C7-O9-C10 -178°; C7-O9-C10-O11 -178°,4.5
4,C1-C2-N4-C5 0°; C2-N4-C5-C6 -180°; C5-C6-C7-O8 0°; C6-C7-O9-C10 177°; C7-O9-C10-O11 -178°,4.6

C#C[C@@H]1C=CCC[C@@H]1CC=C:

conformer,shape,ΔE (kJ/mol)
1,C7-C8-C9-C10 176°; C8-C9-C10-C11 116°,0.0
2,C7-C8-C9-C10 -179°; C8-C9-C10-C11 -110°,1.5
3,C7-C8-C9-C10 73°; C8-C9-C10-C11 7°,6.0
4,C7-C8-C9-C10 171°; C8-C9-C10-C11 -17°,6.4
5,C7-C8-C9-C10 57°; C8-C9-C10-C11 110°,6.5

COC[C@@H](C)C(C)C:

conformer,shape,ΔE (kJ/mol)
1,C1-O2-C3-C4 179°; O2-C3-C4-C5 -68°; C3-C4-C6-C7 52°,0.0
2,C1-O2-C3-C4 -180°; O2-C3-C4-C5 178°; C3-C4-C6-C7 -62°,0.1
3,C1-O2-C3-C4 -179°; O2-C3-C4-C5 64°; C3-C4-C6-C7 -66°,1.5
4,C1-O2-C3-C4 -179°; O2-C3-C4-C5 67°; C3-C4-C6-C7 73°,2.4

C=C[C@@]12CC[C@@]1(C(=O)Nc1cccc3ccccc13)CCN2:

conformer,shape,ΔE (kJ/mol)
1,C1-C2-C3-C4 148°; C5-C6-C7-O8 66°; C6-C7-N9-C10 -178°; C7-N9-C10-C11 -5°; hydrogen bond N9-H···N22 1.85 Å,0.0
2,C1-C2-C3-C4 37°; C5-C6-C7-O8 63°; C6-C7-N9-C10 -177°; C7-N9-C10-C11 -9°; hydrogen bond N9-H···N22 1.86 Å,3.3
3,C1-C2-C3-C4 34°; C5-C6-C7-O8 69°; C6-C7-N9-C10 -171°; C7-N9-C10-C11 117°; hydrogen bond N9-H···N22 1.89 Å,14.9
4,C1-C2-C3-C4 39°; C5-C6-C7-O8 58°; C6-C7-N9-C10 177°; C7-N9-C10-C11 -116°; hydrogen bond N9-H···N22 1.89 Å,15.3

OC[C@@H]1[C@@H](CN/C=N\O)[C@@H](Br)CN[C@H]1S:

conformer,shape,ΔE (kJ/mol)
1,H16-O1-C2-C3 -87°; O1-C2-C3-C4 55°; C3-C4-C5-N6 -86°; C4-C5-N6-C7 151°; C5-N6-C7-N8 157°; C2 on C3 equatorial; C5 on C4 equatorial; Br11 on C10 axial; S15 on C14 equatorial,0.0
2,H16-O1-C2-C3 81°; O1-C2-C3-C4 56°; C3-C4-C5-N6 171°; C4-C5-N6-C7 69°; C5-N6-C7-N8 -153°; C2 on C3 equatorial; C5 on C4 equatorial; Br11 on C10 axial; S15 on C14 equatorial,6.6
3,H16-O1-C2-C3 79°; O1-C2-C3-C4 -72°; C3-C4-C5-N6 -86°; C4-C5-N6-C7 176°; C5-N6-C7-N8 152°; C2 on C3 equatorial; C5 on C4 equatorial; Br11 on C10 axial; S15 on C14 equatorial,7.6
4,H16-O1-C2-C3 179°; O1-C2-C3-C4 61°; C3-C4-C5-N6 43°; C4-C5-N6-C7 -147°; C5-N6-C7-N8 -163°; C2 on C3 equatorial; C5 on C4 equatorial; Br11 on C10 axial; S15 on C14 equatorial,10.7
5,H16-O1-C2-C3 179°; O1-C2-C3-C4 70°; C3-C4-C5-N6 -59°; C4-C5-N6-C7 136°; C5-N6-C7-N8 163°; C2 on C3 axial; C5 on C4 axial; Br11 on C10 equatorial; S15 on C14 axial,14.4